**Geometry (computed, gas phase, Å, at the energy minimum)**

19
C5H8N2O4
C -1.77 0.99 -0.23
C -1.23 -0.20 -0.58
O -2.15 1.60 -2.42
N 0.74 -1.20 0.43
C 1.47 -0.28 1.12
H 3.47 -0.19 1.83
H 3.29 -1.25 0.41
H -1.00 -0.81 1.46
O -2.74 2.95 -0.83
H -1.11 -2.13 0.28
O -1.07 -0.65 -1.82
H -1.84 1.34 0.78
H -1.42 0.06 -2.40
H 1.18 -1.73 -0.29
C -0.70 -1.14 0.47
N -2.25 1.91 -1.21
O 0.95 0.52 1.87
H 3.23 0.52 0.24
C 2.96 -0.32 0.88
SMILES: CC(=O)NC/C(O)=C/[N+](=O)[O-]

20
C8H8O4
H -0.42 1.62 2.84
O 2.24 0.59 3.79
C 1.23 0.79 3.20
H -2.20 -0.62 -0.27
O -1.03 0.89 1.49
C -0.06 -0.85 0.16
C 0.56 -1.00 -2.25
H 0.68 -1.62 0.27
C -0.52 1.13 -1.54
O 0.99 0.01 2.05
C 1.25 -1.54 -3.07
H 0.43 1.68 -1.56
H -0.99 1.24 -2.51
C -0.27 -0.33 -1.27
H -1.46 -2.17 -0.92
C -1.32 -1.15 -0.60
C -0.12 0.11 1.28
H 1.86 -2.02 -3.80
O 0.31 1.67 3.50
H -1.16 1.57 -0.78
SMILES: C#C[C@@]1(C)C[C@@H]1C(=O)OC(=O)O